# Geometry, computed (isolated molecules, Å, at the energy minimum)

## C=Cc1csc(C(C)(C)C)c1O[C@H](C)N[C@@H]1CS[C@H]2S[C@H]21, C16H23NOS3

44
C=Cc1csc(C(C)(C)C)c1O[C@H](C)N[C@@H]1CS[C@H]2S[C@H]21
C -0.499 2.307 2.046
H -2.568 -0.306 -2.138
C -1.875 -2.942 -2.395
N 1.162 1.278 0.679
S 0.424 4.465 0.710
H -1.932 -1.852 2.869
H -0.869 1.089 0.300
H 0.890 -2.881 -2.234
C -0.278 3.100 -0.260
C 3.001 0.660 -0.793
S -2.241 -2.030 0.467
H 3.299 -0.050 -1.560
H -0.402 -0.941 4.449
H 0.903 0.636 -1.288
H 1.068 -1.160 -2.547
C 1.553 0.452 -0.425
C -0.213 3.752 2.217
O 1.435 -0.951 -0.110
H 0.225 4.133 3.128
C -0.964 -1.770 -2.014
C -0.855 -1.681 -0.503
C 0.606 -0.895 4.058
H -0.258 1.607 2.835
C -0.172 1.857 0.637
H -1.689 -0.555 -3.653
C 0.400 -2.009 -2.664
H -1.483 -3.882 -2.008
C 0.187 -1.320 0.321
H -0.959 0.387 -2.351
C -1.424 -1.714 1.929
C -0.120 -1.352 1.724
H 0.298 2.990 -1.177
H 0.255 -2.183 -3.731
H 1.855 1.982 0.893
H -1.313 3.329 -0.502
H -1.940 -3.013 -3.481
H 3.157 1.673 -1.162
H 1.890 -0.983 2.405
C 0.871 -1.064 2.759
H 3.624 0.499 0.087
S -1.980 3.324 2.300
C -1.582 -0.480 -2.570
H 1.400 -0.701 4.763
H -2.887 -2.809 -2.011

Rotational constants (GHz): 0.344, 0.180, 0.167

## C=Cc1cscc1[C@H](C)c1ccc2ccccc2c1, C18H16S

35
C=Cc1cscc1[C@H](C)c1ccc2ccccc2c1
H -4.044 0.024 -1.937
C -1.985 -0.421 -1.948
H 2.494 1.402 -2.804
H -1.829 0.004 -0.964
H 1.380 -2.118 2.179
H 3.033 0.361 -1.478
H 0.586 -1.475 4.435
C 1.008 -1.183 1.780
C -0.427 0.357 4.857
H -3.402 -0.770 -3.478
C 0.203 -0.544 4.037
H 2.513 2.007 -1.139
C 0.039 1.216 0.748
C -0.780 1.857 2.998
S 0.676 -2.483 -4.078
C -0.925 1.570 4.331
C -0.862 -2.072 -3.462
H -0.545 0.143 5.910
C -0.130 0.946 2.129
C 0.531 -0.513 -2.442
C 2.320 1.135 -1.762
C 0.366 -0.273 2.657
C -0.811 -1.002 -2.607
H -1.731 -2.648 -3.734
C -3.209 -0.390 -2.484
H 2.487 -1.070 -3.278
H 0.210 1.476 -1.802
H -1.420 2.273 4.985
C 0.885 0.652 -1.551
H -0.343 2.151 0.351
C 0.666 0.325 -0.087
C 1.151 -0.894 0.449
H 1.629 -1.606 -0.212
H -1.160 2.786 2.592
C 1.425 -1.226 -3.191

Rotational constants (GHz): 0.730, 0.186, 0.175

## C=Cc1cscc1NCc1ccccn1, C12H12N2S

27
C=Cc1cscc1NCc1ccccn1
H 3.958 2.324 0.295
C 2.900 2.108 0.201
N 0.146 0.883 0.849
C -3.106 -2.356 -0.188
H 4.542 -0.135 -0.181
H -2.569 -0.532 -2.975
C -2.527 -0.850 -1.943
N -2.401 -1.671 0.718
C -1.795 -0.127 -1.014
H 2.447 4.141 -0.057
H -3.779 -2.589 -2.212
C -1.006 0.179 1.376
H -0.742 -0.538 2.160
C -3.201 -1.991 -1.524
H -3.610 -3.241 0.176
C 2.562 0.688 0.274
H 1.003 2.993 -0.158
C 1.297 -1.259 0.527
H 0.483 -1.942 0.704
H -1.240 0.757 -1.289
C -1.763 -0.573 0.306
H 0.379 1.713 1.372
H -1.674 0.919 1.818
C 1.275 0.111 0.567
C 2.063 3.134 -0.002
S 2.857 -1.860 0.146
C 3.501 -0.287 0.054

Rotational constants (GHz): 0.932, 0.337, 0.286

## C=Cc1csnc1[C@](CC)(CC#N)CSCC(C)=O, C14H18N2OS2

37
C=Cc1csnc1[C@](CC)(CC#N)CSCC(C)=O
H -0.267 -1.536 -3.426
H 3.090 -1.128 0.944
H 0.880 1.474 3.738
H -0.488 -0.233 -2.229
H -0.134 -0.173 2.289
H 2.254 1.706 2.662
H 0.946 -2.259 0.888
C -0.827 2.512 -1.098
C -0.485 -1.309 -2.383
H -2.505 -2.952 -3.652
S 0.858 -2.097 -1.447
C 1.214 -0.135 0.615
C -1.789 -1.924 -1.937
S 0.584 2.630 -2.028
H -0.521 -1.435 0.384
C 0.641 0.975 -0.240
H -2.200 3.175 1.417
C -0.672 1.550 -0.131
C 2.724 -0.284 0.356
O -2.429 -1.423 -1.034
H 2.886 -0.512 -0.697
N 1.396 1.466 -1.206
C -2.217 -3.189 -2.626
C -1.737 1.204 0.824
H -1.985 0.156 0.930
C 3.550 0.878 0.679
C -2.430 2.121 1.502
C 0.916 0.067 2.117
H -3.236 1.834 2.160
H 0.647 2.221 2.164
H -3.059 -3.633 -2.106
C 1.200 1.448 2.697
H -1.709 3.101 -1.289
N 4.243 1.765 0.944
C 0.556 -1.481 0.228
H 1.491 -0.687 2.662
H -1.386 -3.892 -2.673

Rotational constants (GHz): 0.405, 0.269, 0.237

## C=Cc1csnc1S(=O)(=O)Nc1ncsn1, C7H6N4O2S3

22
C=Cc1csnc1S(=O)(=O)Nc1ncsn1
O 2.934 -0.319 0.309
H -0.560 3.371 2.836
H 2.091 -1.563 -1.661
H -0.554 2.158 4.228
C 0.572 0.723 -0.062
C -0.148 1.533 0.864
C -0.471 2.345 3.168
C 0.137 -2.073 -1.448
C -0.246 1.343 2.315
N -0.975 -1.884 -0.783
S -2.191 -2.506 -1.703
H -1.395 3.321 0.532
H -1.434 -3.470 -3.848
C -1.122 -2.977 -2.941
O 0.988 -1.313 1.482
S 1.563 -0.693 0.342
N 1.373 -1.675 -0.961
C -0.747 2.548 0.151
S -0.372 2.409 -1.493
N 0.550 1.068 -1.332
N 0.122 -2.680 -2.673
H -0.116 0.334 2.677

Rotational constants (GHz): 0.592, 0.311, 0.273

## C=Cc1csnn1, C4H4N2S

11
C=Cc1csnn1
C -0.261 -0.315 0.013
N -2.467 -0.385 -0.325
C -0.457 -1.659 0.217
N -1.422 0.354 -0.288
H 0.281 -2.401 0.466
C 1.011 0.396 0.090
C 1.140 1.709 -0.116
H 0.283 2.321 -0.354
S -2.094 -1.998 0.017
H 2.107 2.184 -0.047
H 1.877 -0.207 0.328

Rotational constants (GHz): 7.221, 1.561, 1.283